**Computed vibrations of FC(F)(F)c1ccnn1CCc1ccccn1, C11H10F3N3 (isolated molecules, harmonic)**

Vibrational wavenumbers, cm⁻¹: 27, 37, 46, 57, 104, 125, 152, 184, 232, 313, 353, 380, 381, 410, 418, 475, 521, 558, 573, 609, 633, 670, 691, 713, 759, 761, 786, 796, 809, 897, 904, 940, 948, 979, 985, 1011, 1014, 1023, 1048, 1070, 1092, 1119, 1156, 1167, 1175, 1203, 1227, 1253, 1264, 1278, 1294, 1325, 1346, 1371, 1380, 1397, 1461, 1470, 1483, 1505, 1515, 1527, 1595, 1621, 1641, 3073, 3085, 3130, 3153, 3174, 3185, 3198, 3212, 3259, 3286
Zero-point energy: 127.2 kcal/mol
Entropy at 298.15 K (vibrations below 60 cm^-1 counted as 60): 498.9 J/(mol K)
Rotational constants (GHz): 0.674, 0.428, 0.364